Bonds broken and formed (computed, gas phase, 298.15 K, bond dissociation enthalpies in kJ/mol, from a machine-learned potential, ±2 kJ/mol)

CN(C)C1CCC(C(F)F)C1 + ClCl → Cl + CN(C)C1CCC(Cl)(C(F)F)C1
Broken: H-C in CN(C)C1CCC(C(F)F)C1 405, Cl-Cl in ClCl 242
Formed: H-Cl in Cl 431, C-Cl in CN(C)C1CCC(Cl)(C(F)F)C1 340
ΔH = 647 - 771 = -124 kJ/mol

CC#CC=CC=CBr + N → CC#CC=CN + C=CBr
Broken: C-C in CC#CC=CC=CBr 497, N-H in N 449
Formed: C-N in CC#CC=CN 450, C-H in C=CBr 461
ΔH = 946 - 911 = 35 kJ/mol

NCc1cnc(C(N)=O)nc1 + CCl → Cc1ncc(CN)cn1 + NC(=O)Cl
Broken: C-C in NCc1cnc(C(N)=O)nc1 405, C-Cl in CCl 350
Formed: C-C in Cc1ncc(CN)cn1 429, C-Cl in NC(=O)Cl 353
ΔH = 755 - 782 = -27 kJ/mol

Cc1cc(Cc2ccccc2)n[nH]1 + ClCl → Cl + Cc1cc(Cc2ccc(Cl)cc2)n[nH]1
Broken: H-C in Cc1cc(Cc2ccccc2)n[nH]1 472, Cl-Cl in ClCl 242
Formed: H-Cl in Cl 431, C-Cl in Cc1cc(Cc2ccc(Cl)cc2)n[nH]1 407
ΔH = 714 - 838 = -124 kJ/mol